**Geometry and vibrations of C=CO[C@@H](/C=C/[Si](C)(C)C)[S@](C)=O, C9H18O2SSi (computed, isolated molecules, Å, at the energy minimum)**

31
C9H18O2SSi
C -0.80 -0.21 -0.58
S -2.82 -2.04 -0.19
Si 1.98 0.29 -0.32
H -1.94 -3.72 1.19
H 2.47 2.42 0.85
C 0.19 0.24 0.20
H -2.22 2.27 -0.65
H 1.56 0.33 -2.77
H -1.88 -2.12 1.99
H -2.88 0.19 -0.91
H 2.64 -1.85 0.74
H -3.11 1.72 2.25
C -2.76 1.52 1.26
H -0.61 -0.58 -1.58
H 3.17 -0.28 -2.40
H 1.77 -1.33 -2.19
C 2.59 2.05 -0.17
C -2.23 -0.29 -0.17
O -2.51 0.18 1.12
H -0.09 0.59 1.19
O -2.37 -2.60 -1.49
H 4.03 -0.77 0.57
H 2.04 2.72 -0.84
H -0.68 -2.54 0.72
C 2.13 -0.30 -2.08
C 2.97 -0.81 0.82
H 3.65 2.12 -0.43
H 2.86 -0.50 1.86
C -2.60 2.46 0.34
C -1.70 -2.66 1.07
H -2.86 3.48 0.60

Harmonic vibrations (cm^-1): 18, 43, 57, 73, 86, 97, 137, 152, 159, 171, 175, 184, 190, 201, 202, 232, 246, 262, 301, 313, 324, 348, 453, 568, 585, 641, 677, 688, 702, 702, 706, 727, 745, 780, 810, 846, 857, 866, 868, 884, 916, 955, 981, 984, 997, 1025, 1103, 1113, 1224, 1234, 1247, 1288, 1289, 1296, 1327, 1328, 1357, 1361, 1442, 1456, 1458, 1460, 1461, 1464, 1470, 1471, 1478, 1656, 1682, 3026, 3028, 3028, 3035, 3050, 3109, 3110, 3111, 3112, 3112, 3114, 3114, 3160, 3162, 3162, 3179, 3215, 3274
Zero-point energy: 662 kJ/mol
Entropy at 298.15 K (vibrations below 60 cm^-1 counted as 60): 577.9 J/(mol K)
Rotational constants (GHz): 0.766, 0.375, 0.301